Computed bond lengths and angles (isolated molecules, atoms numbered as in the SMILES, hydrogens last)

**C[S@](=O)[C@@H]1CC[C@@H](CCO)C1**

bond: length (Å)
- C1-S2: 1.795
- S2=O3: 1.488
- S2-C4: 1.820
- C4-C5: 1.548
- C5-C6: 1.531
- C6-C7: 1.525
- C7-C8: 1.517
- C8-C9: 1.522
- C9-O10: 1.418
- C7-C11: 1.530
- C11-C4: 1.537
- C1-H12: 1.089
- C1-H13: 1.087
- C1-H14: 1.088
- C4-H15: 1.090
- C5-H16: 1.088
- C5-H17: 1.092
- C6-H18: 1.094
- C6-H19: 1.089
- C7-H20: 1.094
- C8-H21: 1.095
- C8-H22: 1.092
- C9-H23: 1.088
- C9-H24: 1.095
- O10-H25: 0.961
- C11-H26: 1.090
- C11-H27: 1.093

angle: value (degrees)
- C1-S2-O3: 106.2
- C1-S2-C4: 97.7
- O3-S2-C4: 106.6
- S2-C4-C5: 109.1
- S2-C4-C11: 110.7
- C5-C4-C11: 106.0
- C4-C5-C6: 104.9
- C5-C6-C7: 102.9
- C6-C7-C8: 115.9
- C6-C7-C11: 102.1
- C8-C7-C11: 114.5
- C7-C8-C9: 112.5
- C8-C9-O10: 113.0
- C7-C11-C4: 104.3

**N#CC(N)(N)Cc1ccc(F)cc1**

bond: length (Å)
- N1#C2: 1.157
- C2-C3: 1.488
- C3-N4: 1.449
- C3-N5: 1.457
- C3-C6: 1.538
- C6-C7: 1.503
- C7:C8: 1.396
- C8:C9: 1.390
- C9:C10: 1.383
- C10-F11: 1.343
- C10:C12: 1.382
- C12:C13: 1.391
- C13:C7: 1.395
- N4-H14: 1.013
- N4-H15: 1.012
- N5-H16: 1.012
- N5-H17: 1.014
- C6-H18: 1.091
- C6-H19: 1.089
- C8-H20: 1.082
- C9-H21: 1.080
- C12-H22: 1.080
- C13-H23: 1.082

angle: value (degrees)
- N1-C2-C3: 177.4
- C2-C3-N4: 106.7
- C2-C3-N5: 111.6
- C2-C3-C6: 109.2
- N4-C3-N5: 112.2
- N4-C3-C6: 108.1
- N5-C3-C6: 108.9
- C3-C6-C7: 114.2
- C6-C7-C8: 120.6
- C6-C7-C13: 120.7
- C8-C7-C13: 118.7
- C7-C8-C9: 121.1
- C8-C9-C10: 118.5
- C9-C10-F11: 118.9